Tautomers (calculated, gas phase, 298.15 K, ±1.9 kJ/mol)

tautomer A: tautomer B | ΔH (A to B) (kJ/mol) | ΔG (A to B) (kJ/mol)
CC(C)(C)CC(N)CC=O: CC(C)(C)CC(N)C=CO | 20.9 | 23.6